# Conformers (computed, gas phase, atoms numbered as in the SMILES, hydrogens last, ±0.1 kcal/mol)

## C=C[C@H](S/C=C/C#N)C(=O)O

conformer: shape | energy above the lowest (kcal/mol)
1: C1-C2-C3-S4 119°; C2-C3-S4-C5 -59°; C3-S4-C5-C6 178°; C2-C3-C9-O10 49°; C3-C9-O11-H18 -177° | 0.00
2: C1-C2-C3-S4 -111°; C2-C3-S4-C5 -60°; C3-S4-C5-C6 159°; C2-C3-C9-O10 38°; C3-C9-O11-H18 -177° | 0.12
3: C1-C2-C3-S4 -105°; C2-C3-S4-C5 172°; C3-S4-C5-C6 163°; C2-C3-C9-O10 29°; C3-C9-O11-H18 -177° | 0.94

## C=C[C@H](S/C=C\C#N)C(=O)O

1: C1-C2-C3-S4 119°; C2-C3-S4-C5 -60°; C3-S4-C5-C6 179°; C2-C3-C9-O10 50°; C3-C9-O11-H18 -177° | 0.00
2: C1-C2-C3-S4 -109°; C2-C3-S4-C5 -63°; C3-S4-C5-C6 172°; C2-C3-C9-O10 37°; C3-C9-O11-H18 -177° | 0.30
3: C1-C2-C3-S4 -116°; C2-C3-S4-C5 176°; C3-S4-C5-C6 180°; C2-C3-C9-O10 -146°; C3-C9-O11-H18 177° | 0.66
4: C1-C2-C3-S4 123°; C2-C3-S4-C5 -53°; C3-S4-C5-C6 -179°; C2-C3-C9-O10 -115°; C3-C9-O11-H18 177° | 1.48
5: C1-C2-C3-S4 -107°; C2-C3-S4-C5 167°; C3-S4-C5-C6 177°; C2-C3-C9-O10 26°; C3-C9-O11-H18 -177° | 1.55

## C=C[C@H](S/C=C/C#N)C(C)(C)C

1: C1-C2-C3-S4 -115°; C2-C3-S4-C5 64°; C3-S4-C5-C6 168°; C2-C3-C9-C10 -57° | 0.00
2: C1-C2-C3-S4 15°; C2-C3-S4-C5 66°; C3-S4-C5-C6 179°; C2-C3-C9-C10 68° | 1.74
3: C1-C2-C3-S4 -120°; C2-C3-S4-C5 145°; C3-S4-C5-C6 169°; C2-C3-C9-C10 58° | 1.85
4: C1-C2-C3-S4 -100°; C2-C3-S4-C5 -48°; C3-S4-C5-C6 -172°; C2-C3-C9-C10 -170° | 2.45

## C=C[C@H](S/C=C/C#N)P(C)C

1: C1-C2-C3-S4 -120°; C2-C3-S4-C5 64°; C3-S4-C5-C6 166°; C2-C3-P9-C10 -68° | 0.00
2: C1-C2-C3-S4 -128°; C2-C3-S4-C5 55°; C3-S4-C5-C6 176°; C2-C3-P9-C10 -60° | 0.45
3: C1-C2-C3-S4 -120°; C2-C3-S4-C5 -64°; C3-S4-C5-C6 162°; C2-C3-P9-C10 -64° | 0.76
4: C1-C2-C3-S4 12°; C2-C3-S4-C5 68°; C3-S4-C5-C6 178°; C2-C3-P9-C10 -177° | 0.93

## C=C[C@H](S/C=C\C#N)c1ccc(C#N)cc1

1: C1-C2-C3-S4 -116°; C2-C3-S4-C5 59°; C3-S4-C5-C6 175°; C2-C3-C9-C10 -116° | 0.00
2: C1-C2-C3-S4 125°; C2-C3-S4-C5 173°; C3-S4-C5-C6 179°; C2-C3-C9-C10 -105° | 0.32
3: C1-C2-C3-S4 -110°; C2-C3-S4-C5 -172°; C3-S4-C5-C6 -170°; C2-C3-C9-C10 65° | 0.51
4: C1-C2-C3-S4 2°; C2-C3-S4-C5 -73°; C3-S4-C5-C6 178°; C2-C3-C9-C10 -160° | 0.75
5: C1-C2-C3-S4 -117°; C2-C3-S4-C5 -75°; C3-S4-C5-C6 171°; C2-C3-C9-C10 -3° | 1.20

## C=C[C@H](S/C=C/C#N)c1ccc(C)cc1

1: C1-C2-C3-S4 -114°; C2-C3-S4-C5 60°; C3-S4-C5-C6 165°; C2-C3-C9-C10 -123° | 0.00
2: C1-C2-C3-S4 -115°; C2-C3-S4-C5 58°; C3-S4-C5-C6 170°; C2-C3-C9-C10 -118° | 0.02
3: C1-C2-C3-S4 -110°; C2-C3-S4-C5 -171°; C3-S4-C5-C6 -165°; C2-C3-C9-C10 -118° | 0.44
4: C1-C2-C3-S4 126°; C2-C3-S4-C5 176°; C3-S4-C5-C6 -172°; C2-C3-C9-C10 -109° | 0.50
5: C1-C2-C3-S4 4°; C2-C3-S4-C5 -75°; C3-S4-C5-C6 167°; C2-C3-C9-C10 -158° | 0.82